**Proton affinities, calculated (gas phase, 298.15 K, ±2 kJ/mol)**

O=CC(Cc1ccc(C(F)(F)F)cc1)C1CO1

ion formed                          atom  proton affinity (kJ/mol)
O=CC(Cc1ccc(C(F)(F)F)cc1)C1C[OH+]1  O     839.1
[OH+]=CC(Cc1ccc(C(F)(F)F)cc1)C1CO1  O     832.8

CCC1CCCC(N(C)C)N1

ion formed              atom  proton affinity (kJ/mol)
CCC1CCCC(N(C)C)[NH2+]1  N     980.7
CCC1CCCC([NH+](C)C)N1   N     980.6

CC(=O)c1ncsn1

ion formed         atom  proton affinity (kJ/mol)
CC(=O)c1nsc[nH+]1  N     874.4
CC(=O)c1ncs[nH+]1  N     847.1
CC(=[OH+])c1ncsn1  O     843.3